## Proton affinities, computed (isolated molecules, 298.15 K, machine-learned potential, ±2 kJ/mol)

### C#CC1CCN([N+](=O)[O-])C1

ion formed: atom; proton affinity (kJ/mol)
C#CC1CC[NH+]([N+](=O)[O-])C1: N; 823.0

### C#CC1CCNC1

C#CC1CC[NH2+]C1: N; 945.7

### C#CN1CCC(Br)C1

C#C[NH+]1CCC(Br)C1: N; 875.3

### C#CN1CCC(C(=O)O)C1

C#C[NH+]1CCC(C(=O)O)C1: N; 902.5

### C#CN1CCC(C(=O)OC)C1

C#C[NH+]1CCC(C(=O)OC)C1: N; 915.0

### C#CN1CCC(C(C)=O)C1

C#C[NH+]1CCC(C(C)=O)C1: N; 914.8

### C#CN1CCC(C(C)C)C1

C#C[NH+]1CCC(C(C)C)C1: N; 891.7

### C#CN1CCC(C2CC2)C1

C#C[NH+]1CCC(C2CC2)C1: N; 892.2